**Calculated conformers (isolated molecules, atoms numbered as in the SMILES, hydrogens last, from a machine-learned potential, ±0.4 kJ/mol)**

COC(=O)[C@@H]1CC[C@H](c2ccc(F)cc2)CC1:

{"conformer": "1", "shape": "C1-O2-C3-O4 0°; O2-C3-C5-C6 -50°; C7-C8-C9-C10 -62°; C3 on C5 axial; C9 on C8 equatorial", "delta_e_kj_per_mol": 0.00}
{"conformer": "2", "shape": "C1-O2-C3-O4 0°; O2-C3-C5-C6 -57°; C7-C8-C9-C10 115°; C3 on C5 axial; C9 on C8 equatorial", "delta_e_kj_per_mol": 0.06}
{"conformer": "3", "shape": "C1-O2-C3-O4 1°; O2-C3-C5-C6 -151°; C7-C8-C9-C10 -60°", "delta_e_kj_per_mol": 23.48}
{"conformer": "4", "shape": "C1-O2-C3-O4 -1°; O2-C3-C5-C6 -76°; C7-C8-C9-C10 -58°", "delta_e_kj_per_mol": 25.69}

COC(=O)[C@@H]1CC[C@@H](c2ccncc2)CC1:

{"conformer": "1", "shape": "C1-O2-C3-O4 0°; O2-C3-C5-C6 -161°; C7-C8-C9-C10 -117°; C3 on C5 equatorial; C9 on C8 equatorial", "delta_e_kj_per_mol": 0.00}
{"conformer": "2", "shape": "C1-O2-C3-O4 0°; O2-C3-C5-C6 52°; C7-C8-C9-C10 -120°; C3 on C5 equatorial; C9 on C8 equatorial", "delta_e_kj_per_mol": 2.94}
{"conformer": "3", "shape": "C1-O2-C3-O4 1°; O2-C3-C5-C6 -15°; C7-C8-C9-C10 -114°; C3 on C5 equatorial; C9 on C8 equatorial", "delta_e_kj_per_mol": 4.24}
{"conformer": "4", "shape": "C1-O2-C3-O4 0°; O2-C3-C5-C6 -54°; C7-C8-C9-C10 -53°; C3 on C5 axial; C9 on C8 axial", "delta_e_kj_per_mol": 10.63}